# Electron affinities of radicals (calculated, gas phase, 298.15 K, machine-learned potential, ±0.5 kcal/mol)

| radical | anion | electron affinity (kcal/mol) |
| --- | --- | --- |
| C1COC23CCC[N]CCC2CCCC3C1 | C1COC23CCC[N-]CCC2CCCC3C1 | 22.3 |
| C#Cc1ccc(C[NH])o1 | C#Cc1ccc(C[NH-])o1 | 26.2 |
| C=CCOC(=O)[C](N)C=C | C=CCOC(=O)[C-](N)C=C | 31.1 |
| C=CCOC(=O)C([NH])C=C | C=CCOC(=O)C([NH-])C=C | 32.6 |
| CC(C)COC(=O)[CH]C1CC1 | CC(C)COC(=O)[CH-]C1CC1 | 35.5 |
| [CH2]C(=O)OCOCCF | [CH2-]C(=O)OCOCCF | 51.7 |
| [CH2]C(=O)CC(=O)c1cccc(CC)c1 | [CH2-]C(=O)CC(=O)c1cccc(CC)c1 | 53.9 |
| [CH2]C(=O)C=Cc1ccncc1 | [CH2-]C(=O)C=Cc1ccncc1 | 55.2 |
| CCc1cccc(C(=O)[CH]C(C)=O)c1 | CCc1cccc(C(=O)[CH-]C(C)=O)c1 | 67.9 |
| O=C([N]CC1CC1)OCO | O=C([N-]CC1CC1)OCO | 70.4 |
| [C]#Cc1ccc(CN)o1 | [C-]#Cc1ccc(CN)o1 | 70.7 |
| O=C([CH]C(F)(F)F)c1cccc(F)c1 | O=C([CH-]C(F)(F)F)c1cccc(F)c1 | 71.4 |
| [C]#Cc1nnc(C=C)s1 | [C-]#Cc1nnc(C=C)s1 | 89.4 |